# Computed bond dissociation enthalpy by substituent (isolated molecules, 298.15 K, machine-learned potential, ±0.6 kcal/mol)

{"substituent": "ethyl", "molecule": "CCc1ccc2nc(Cc3ccccc3)[nH]c2c1", "product": "CCc1[c]c2[nH]c(Cc3ccccc3)nc2cc1 + [H]", "bond_dissociation_enthalpy_kcal_per_mol": 113.3}
{"substituent": "methoxy", "molecule": "COc1ccc2nc(Cc3ccccc3)[nH]c2c1", "product": "COc1[c]c2[nH]c(Cc3ccccc3)nc2cc1 + [H]", "bond_dissociation_enthalpy_kcal_per_mol": 113.5}
{"substituent": "mercapto", "molecule": "Sc1ccc2nc(Cc3ccccc3)[nH]c2c1", "product": "Sc1[c]c2[nH]c(Cc3ccccc3)nc2cc1 + [H]", "bond_dissociation_enthalpy_kcal_per_mol": 113.7}
{"substituent": "amino", "molecule": "Nc1ccc2nc(Cc3ccccc3)[nH]c2c1", "product": "Nc1[c]c2[nH]c(Cc3ccccc3)nc2cc1 + [H]", "bond_dissociation_enthalpy_kcal_per_mol": 114.1}
{"substituent": "hydroxy", "molecule": "Oc1ccc2nc(Cc3ccccc3)[nH]c2c1", "product": "Oc1[c]c2[nH]c(Cc3ccccc3)nc2cc1 + [H]", "bond_dissociation_enthalpy_kcal_per_mol": 114.6}
{"substituent": "bromo", "molecule": "Brc1ccc2nc(Cc3ccccc3)[nH]c2c1", "product": "Brc1[c]c2[nH]c(Cc3ccccc3)nc2cc1 + [H]", "bond_dissociation_enthalpy_kcal_per_mol": 114.6}
{"substituent": "ethynyl", "molecule": "C#Cc1ccc2nc(Cc3ccccc3)[nH]c2c1", "product": "C#Cc1[c]c2[nH]c(Cc3ccccc3)nc2cc1 + [H]", "bond_dissociation_enthalpy_kcal_per_mol": 114.7}
{"substituent": "fluoro", "molecule": "Fc1ccc2nc(Cc3ccccc3)[nH]c2c1", "product": "Fc1[c]c2[nH]c(Cc3ccccc3)nc2cc1 + [H]", "bond_dissociation_enthalpy_kcal_per_mol": 116.0}

{"substituent": "2-furyl", "molecule": "NC(=O)C(Br)CCc1ccco1", "product": "[CH2]C(Br)C(N)=O + [CH2]c1ccco1", "bond_dissociation_enthalpy_kcal_per_mol": 74.3}
{"substituent": "4-cyanophenyl", "molecule": "N#Cc1ccc(CCC(Br)C(N)=O)cc1", "product": "[CH2]c1ccc(C#N)cc1 + [CH2]C(Br)C(N)=O", "bond_dissociation_enthalpy_kcal_per_mol": 76.7}
{"substituent": "phenyl", "molecule": "NC(=O)C(Br)CCc1ccccc1", "product": "[CH2]C(Br)C(N)=O + [CH2]c1ccccc1", "bond_dissociation_enthalpy_kcal_per_mol": 77.5}
{"substituent": "dimethylamino", "molecule": "CN(C)CCC(Br)C(N)=O", "product": "[CH2]N(C)C + [CH2]C(Br)C(N)=O", "bond_dissociation_enthalpy_kcal_per_mol": 81.6}
{"substituent": "formyl", "molecule": "NC(=O)C(Br)CCC=O", "product": "[CH2]C(Br)C(N)=O + [CH2]C=O", "bond_dissociation_enthalpy_kcal_per_mol": 82.2}
{"substituent": "acetamido", "molecule": "CC(=O)NCCC(Br)C(N)=O", "product": "[CH2]NC(C)=O + [CH2]C(Br)C(N)=O", "bond_dissociation_enthalpy_kcal_per_mol": 84.6}
{"substituent": "cyclobutyl", "molecule": "NC(=O)C(Br)CCC1CCC1", "product": "[CH2]C(Br)C(N)=O + [CH2]C1CCC1", "bond_dissociation_enthalpy_kcal_per_mol": 88.0}
{"substituent": "H", "molecule": "CCC(Br)C(N)=O", "product": "[CH3] + [CH2]C(Br)C(N)=O", "bond_dissociation_enthalpy_kcal_per_mol": 89.0}